**Calculated geometry (gas phase, Å, at the energy minimum)**

30
C11H15NO3
C 0.3318 -1.6244 1.1314
H 4.7235 -0.8406 0.8016
C 2.5104 -0.4893 1.1508
C -1.1757 -1.4652 1.2828
O -1.4599 -1.9599 -1.4667
H 0.5628 -2.0021 0.1342
H -2.7830 -0.2194 0.5751
H -1.3656 1.7024 -0.0996
H -1.6651 -2.4161 1.0802
H -1.1719 1.2847 1.5922
H 0.7083 -2.3565 1.8457
H -2.7748 -0.9518 -3.4851
C 1.0722 -0.2968 1.3418
C -1.6875 -0.8377 -1.0896
H -1.0445 -0.6045 -3.6186
O -1.9754 0.1700 -1.9310
C -1.7241 -0.3847 0.3567
C 3.6858 -0.6737 0.9519
H 0.7445 0.4852 -0.6361
H -1.4128 -1.1812 2.3108
C -2.0069 -0.2020 -3.3135
H -2.2320 0.7096 -3.8547
N 2.2187 2.4564 -0.1512
H 2.6811 1.7242 -0.6597
H 0.9009 0.0540 2.3645
C 0.5202 0.7884 0.3918
C -0.9875 0.9373 0.5753
C 1.1951 2.1197 0.6839
O 0.8253 2.8419 1.5897
H 2.7863 3.2319 0.1455
SMILES: C#C[C@@H]1CC[C@H](C(=O)OC)C[C@H]1C(N)=O

26
C10H16
H 3.1789 -1.0811 -0.3881
H 3.5832 0.3643 0.5378
H -4.9345 0.3726 0.1898
H -1.9671 2.1321 -1.4000
H 3.3520 -1.1783 1.3642
H -0.6479 1.5160 0.6142
H 1.3563 0.2837 1.6457
H 1.0094 -2.1584 1.5732
C -0.4770 0.9786 -0.3251
H -0.9983 -0.7246 1.8276
H 1.1922 0.1425 -1.3861
C 2.9920 -0.5516 0.5480
C -3.8996 0.1782 0.0559
H -1.1512 -0.8501 -1.2084
H -0.7753 1.3388 -2.4322
C -2.7264 -0.0502 -0.1070
C -0.8054 -1.2286 0.8769
C 1.5095 -0.2489 0.6997
H 1.5847 1.5754 -0.4510
C 0.6809 -1.5277 0.7444
H -0.3252 2.7763 -1.5153
C -1.2965 -0.3216 -0.2583
C 1.0092 0.6463 -0.4286
C -0.9162 1.8610 -1.4835
H 0.8611 -2.0950 -0.1754
H -1.3888 -2.1496 0.8818
SMILES: C#C[C@@H]1CC[C@@H](C)C[C@H]1C

35
C17H18
H -0.2581 1.3055 0.8972
H -0.7077 -0.9268 -0.2592
C 0.7865 -2.5680 -2.5538
H -0.4952 2.7426 -1.7909
H 2.7116 0.6443 0.2161
C 1.5904 0.0365 2.5313
C 0.8205 0.4892 -0.7742
H 1.2290 0.1059 4.6441
H 1.0783 -2.6530 0.5506
H 2.4416 -0.9061 -0.5656
H -2.4483 0.9196 -0.3424
C 1.9661 -0.1341 0.0406
C 1.5490 -0.7239 1.3619
C -0.9209 2.3234 -0.8755
H 0.4172 -2.2303 4.7621
H -0.9340 0.4915 -2.9492
C -0.2570 -0.5332 -1.1768
H 1.2622 0.8670 -1.7031
C 1.1006 -2.0439 1.4455
C -3.9006 2.4346 -2.7474
H 0.3489 -3.6074 2.7049
C 0.3144 -1.6582 -1.9176
H 1.9499 1.0571 2.4878
H -2.1213 -0.6085 -2.2670
H -1.3762 3.1472 -0.3260
C -3.0507 1.9192 -2.0646
C -1.3609 0.1286 -2.0113
C 0.6919 -2.5830 2.6606
C 0.7308 -1.8113 3.8166
H -4.6547 2.8866 -3.3421
C 0.1695 1.6612 -0.0447
H 0.9360 2.3946 0.2160
C 1.1852 -0.4989 3.7491
C -1.9949 1.3035 -1.2626
H 1.2010 -3.3713 -3.1104
SMILES: C#C[C@@H]1CC[C@@H](Cc2ccccc2)[C@H](C#C)C1

35
C17H18
C -0.4669 -0.3607 2.6064
H 2.2012 -0.6871 2.4987
C -2.8834 1.5441 -2.2393
H -2.5781 0.3638 0.9250
C -1.5534 -0.4644 -2.1868
H 0.9946 -0.2064 -1.2641
H 3.7884 0.5749 1.1639
H -0.9823 -1.2206 -2.7105
H -3.3416 2.3512 -2.7931
C 0.4048 -0.1232 1.4556
C 2.4098 1.6810 0.0706
H 1.8137 1.0269 2.6183
H -1.7803 -0.7619 4.4120
H -0.9500 -2.5436 -0.6521
H 1.7786 3.5723 -1.0096
C 2.7794 0.4451 0.7673
H 0.0350 0.7587 0.9226
H -3.6231 2.2083 -0.3364
H 0.7484 -2.1878 1.0361
C -1.6914 -0.5506 -0.8004
C 1.3566 -1.0523 -0.6750
H -1.6417 -1.9159 0.8366
C -2.1411 0.5730 -2.9025
C -2.4500 0.4238 -0.1485
H 3.4277 -0.5574 -1.0360
C 2.7685 -0.7530 -0.1903
C -3.0395 1.4635 -0.8599
H 1.3675 -1.9205 -1.3379
C -1.0233 -1.6540 -0.0227
H -2.0229 0.6200 -3.9761
C 1.8296 0.1750 1.9395
C 0.3908 -1.3138 0.4790
H 3.1685 -1.6170 0.3468
C 2.0707 2.6852 -0.5049
C -1.1644 -0.5766 3.5673
SMILES: C#C[C@@H]1CC[C@H](Cc2ccccc2)[C@@H](C#C)C1